**Reaction enthalpies from bond strengths, calculated (gas phase, 298.15 K, bond dissociation enthalpies in kJ/mol, machine-learned potential, ±2 kJ/mol)**

NC(=O)N1CCCC1=O + Cl → O=C1CCCN1Cl + NC=O: ΔH 205.4 kJ/mol
  broken: N-C in NC(=O)N1CCCC1=O 434.1, Cl-H in Cl 431.1
  formed: N-Cl in O=C1CCCN1Cl 267.2, C-H in NC=O 392.6

NC1CC(=O)N(C(=O)O)C1 + C → CC(=O)O + NC1CNC(=O)C1: ΔH 43.5 kJ/mol
  broken: C-N in NC1CC(=O)N(C(=O)O)C1 449.1, C-H in C 438.0
  formed: C-C in CC(=O)O 392.3, N-H in NC1CNC(=O)C1 451.3

NC1CC(=O)N([N+](=O)[O-])C1 + S → O=C1CC(S)CN1[N+](=O)[O-] + N: ΔH -11.3 kJ/mol
  broken: C-N in NC1CC(=O)N([N+](=O)[O-])C1 358.2, S-H in S 380.5
  formed: C-S in O=C1CC(S)CN1[N+](=O)[O-] 301.4, N-H in N 448.6